Calculated enthalpies of isomers (gas phase, 298.15 K, from a machine-learned potential, ±1.4 kJ/mol)

C10H13N7O3S2Si

| isomer | relative enthalpy (kJ/mol) |
| --- | --- |
| C[Si](C)(C)c1nnc(NC(=O)N[C@H]2c3snnc3[C@H]2[N+](=O)[O-])s1 | 0 |
| C[Si](C)(C)c1nnc(NC(=O)N[C@H]2c3snnc3[C@@H]2[N+](=O)[O-])s1 | 3 |

C8H7Br2N7O5S

| isomer | relative enthalpy (kJ/mol) |
| --- | --- |
| O=S(=O)(Nc1nc(/C(CCO)=N\O)c(Br)nc1Br)c1nnon1 | 0 |
| O=S(=O)(Nc1nc(/C(CCO)=N/O)c(Br)nc1Br)c1nnon1 | 1 |

C5H8O3S2

| isomer | relative enthalpy (kJ/mol) |
| --- | --- |
| O=C(O)[C@H]1CSCS[C@H]1O | 0 |
| CSCOC(=S)CC(=O)O | 51 |
| COC(=O)CC(=S)OCS | 85 |
| O=C(O)CSSC[C@H]1CO1 | 112 |
| CC(=O)CC(=S)S(C)(=O)=O | 148 |
| C[S@](=O)CC(=O)C(=O)CS | 163 |
| CS(=O)(=O)[C@H](C=O)/C=C\S | 164 |
| CS(=O)(=O)C(=S)C[C@H]1CO1 | 270 |